Calculated reaction energies (gas phase, 298.15 K, machine-learned potential, ±3 kJ/mol)

reaction,reaction enthalpy (kJ/mol),ΔG (kJ/mol)
C=C(C)c1cc(=O)cco1 + [H][H] = CC(C)c1cc(=O)cco1,-114,-78
C=C(C)c1cc(=O)cco1 + O[N+](=O)[O-] = C=C(C)c1cc(=O)c([N+](=O)[O-])co1 + O,-89,-84
C=C(C)c1cc(=O)cco1 + Br = CC(CBr)c1cc(=O)cco1,-54,-9
C=C(C)c1cc(=O)cco1 + O = CC(CO)c1cc(=O)cco1,-19,26